Electron affinities of radicals (calculated, isolated molecules, 298.15 K, ±0.03 eV)

| radical | anion | electron affinity (eV) |
| --- | --- | --- |
| CS(=O)(=O)c1nc2ccc(C[NH])cc2[nH]1 | CS(=O)(=O)c1nc2ccc(C[NH-])cc2[nH]1 | 1.410 |
| CS(=O)(=O)c1nc2ccc([NH])cc2[nH]1 | CS(=O)(=O)c1nc2ccc([NH-])cc2[nH]1 | 2.199 |
| [CH2]S(=O)(=O)c1ccc2nc(N)[nH]c2c1 | [CH2-]S(=O)(=O)c1ccc2nc(N)[nH]c2c1 | 2.241 |
| [CH2]S(=O)(=O)c1ccc2nc(O)[nH]c2c1 | [CH2-]S(=O)(=O)c1ccc2nc(O)[nH]c2c1 | 2.318 |
| [CH2]S(=O)(=O)c1ccc2nc(CO)[nH]c2c1 | [CH2-]S(=O)(=O)c1ccc2nc(CO)[nH]c2c1 | 2.440 |
| [CH2]S(=O)(=O)c1ccc2nc(F)[nH]c2c1 | [CH2-]S(=O)(=O)c1ccc2nc(F)[nH]c2c1 | 2.465 |
| [CH2]S(=O)(=O)c1nc2ccc(N)cc2[nH]1 | [CH2-]S(=O)(=O)c1nc2ccc(N)cc2[nH]1 | 2.670 |
| [CH2]S(=O)(=O)c1nc2ccc(C3CC3)cc2[nH]1 | [CH2-]S(=O)(=O)c1nc2ccc(C3CC3)cc2[nH]1 | 2.729 |
| CS(=O)(=O)c1nc2ccc([O])cc2[nH]1 | CS(=O)(=O)c1nc2ccc([O-])cc2[nH]1 | 2.755 |
| [CH2]S(=O)(=O)c1nc2ccc(O)cc2[nH]1 | [CH2-]S(=O)(=O)c1nc2ccc(O)cc2[nH]1 | 2.756 |
| [CH2]S(=O)(=O)c1ccc2nc([N+](=O)[O-])[nH]c2c1 | [CH2-]S(=O)(=O)c1ccc2nc([N+](=O)[O-])[nH]c2c1 | 2.804 |
| [CH2]S(=O)(=O)c1nc2ccc(CN)cc2[nH]1 | [CH2-]S(=O)(=O)c1nc2ccc(CN)cc2[nH]1 | 2.808 |
| CS(=O)(=O)c1ccc2nc([NH])[nH]c2c1 | CS(=O)(=O)c1ccc2nc([NH-])[nH]c2c1 | 2.888 |
| [CH2]S(=O)(=O)c1nc2ccc(Br)cc2[nH]1 | [CH2-]S(=O)(=O)c1nc2ccc(Br)cc2[nH]1 | 2.951 |
| [CH2]S(=O)(=O)c1nc2ccc(C(F)(F)F)cc2[nH]1 | [CH2-]S(=O)(=O)c1nc2ccc(C(F)(F)F)cc2[nH]1 | 3.043 |
| [CH2]S(=O)(=O)c1nc2ccc(C#N)cc2[nH]1 | [CH2-]S(=O)(=O)c1nc2ccc(C#N)cc2[nH]1 | 3.158 |
| CS(=O)(=O)c1ccc2c(c1)[N]C(N)=N2 | CS(=O)(=O)c1ccc2nc(N)[n-]c2c1 | 3.291 |
| CS(=O)(=O)C1=Nc2ccc(N)cc2[N]1 | CS(=O)(=O)c1nc2ccc(N)cc2[n-]1 | 3.355 |
| CS(=O)(=O)c1ccc2nc([O])[nH]c2c1 | CS(=O)(=O)c1ccc2nc([O-])[nH]c2c1 | 3.401 |
| CS(=O)(=O)C1=Nc2ccc(O)cc2[N]1 | CS(=O)(=O)c1nc2ccc(O)cc2[n-]1 | 3.678 |
| CS(=O)(=O)c1ccc2c(c1)[N]C(O)=N2 | CS(=O)(=O)c1ccc2nc(O)[n-]c2c1 | 3.697 |
| CS(=O)(=O)C1=Nc2ccc(C3CC3)cc2[N]1 | CS(=O)(=O)c1nc2ccc(C3CC3)cc2[n-]1 | 3.725 |
| CS(=O)(=O)C1=Nc2ccc(CN)cc2[N]1 | CS(=O)(=O)c1nc2ccc(CN)cc2[n-]1 | 3.879 |
| CS(=O)(=O)c1ccc2c(c1)[N]C(CO)=N2 | CS(=O)(=O)c1ccc2nc(CO)[n-]c2c1 | 3.989 |
| CS(=O)(=O)c1ccc2c(c1)[N]C(F)=N2 | CS(=O)(=O)c1ccc2nc(F)[n-]c2c1 | 4.056 |
| CS(=O)(=O)C1=Nc2ccc(Br)cc2[N]1 | CS(=O)(=O)c1nc2ccc(Br)cc2[n-]1 | 4.153 |
| CS(=O)(=O)C1=Nc2ccc(C(F)(F)F)cc2[N]1 | CS(=O)(=O)c1nc2ccc(C(F)(F)F)cc2[n-]1 | 4.292 |
| CS(=O)(=O)C1=Nc2ccc(C#N)cc2[N]1 | CS(=O)(=O)c1nc2ccc(C#N)cc2[n-]1 | 4.466 |
| CS(=O)(=O)c1ccc2c(c1)[N]C([N+](=O)[O-])=N2 | CS(=O)(=O)c1ccc2nc([N+](=O)[O-])[n-]c2c1 | 4.600 |